**Vibrations, calculated (gas phase, harmonic)**

OB(O)/N=C\C=C\c1ccco1, C7H8BNO3

Frequencies (harmonic, cm-1): 33, 45, 51, 93, 127, 166, 252, 289, 365, 382, 427, 505, 537, 560, 604, 606, 677, 710, 755, 763, 812, 816, 861, 885, 899, 951, 972, 998, 1016, 1034, 1036, 1100, 1146, 1191, 1228, 1286, 1305, 1319, 1348, 1417, 1429, 1451, 1524, 1600, 1685, 1724, 3048, 3168, 3180, 3259, 3271, 3293, 3866, 3887
Zero-point energy: 4.089 eV
Entropy at 298.15 K (vibrations below 60 cm^-1 counted as 60): 446.8 J/(mol K)
Rotational constants (GHz): 2.393, 0.364, 0.335

C[Si](C)(C)[C@H](CC1CC1)C(=O)O, C9H18O2Si

Frequencies (harmonic, cm-1): 27, 44, 59, 74, 99, 118, 143, 160, 165, 175, 183, 198, 215, 244, 277, 295, 334, 393, 524, 569, 622, 631, 681, 689, 703, 706, 747, 766, 779, 809, 822, 840, 850, 866, 871, 884, 942, 964, 1007, 1047, 1070, 1077, 1128, 1136, 1156, 1186, 1203, 1227, 1267, 1290, 1292, 1298, 1309, 1349, 1408, 1425, 1456, 1458, 1460, 1468, 1471, 1473, 1476, 1482, 1519, 1788, 3027, 3029, 3030, 3030, 3053, 3088, 3110, 3111, 3113, 3114, 3117, 3119, 3136, 3144, 3161, 3224, 3238, 3766
Zero-point energy: 6.944 eV
Entropy at 298.15 K (vibrations below 60 cm^-1 counted as 60): 531.2 J/(mol K)
Rotational constants (GHz): 1.020, 0.557, 0.456

c1cc(-c2cc(C3CCC3)no2)ccn1, C12H12N2O

Frequencies (harmonic, cm-1): 23, 51, 70, 70, 138, 139, 221, 262, 310, 380, 409, 417, 449, 521, 569, 675, 677, 686, 706, 725, 749, 791, 811, 842, 869, 884, 920, 941, 944, 957, 973, 983, 999, 1006, 1007, 1033, 1045, 1085, 1092, 1108, 1133, 1210, 1217, 1242, 1246, 1255, 1258, 1262, 1274, 1287, 1313, 1349, 1367, 1442, 1468, 1485, 1492, 1505, 1518, 1544, 1600, 1632, 1668, 3062, 3064, 3074, 3093, 3124, 3128, 3141, 3177, 3180, 3203, 3219, 3273
Zero-point energy: 5.954 eV
Entropy at 298.15 K (vibrations below 60 cm^-1 counted as 60): 465.4 J/(mol K)
Rotational constants (GHz): 1.899, 0.267, 0.243

FC(F)(F)[C@H]1Cc2nocc21, C6H4F3NO

Frequencies (harmonic, cm-1): 62, 78, 135, 248, 276, 329, 363, 498, 528, 573, 582, 644, 668, 755, 775, 813, 842, 852, 934, 985, 1008, 1067, 1097, 1121, 1167, 1203, 1221, 1246, 1269, 1308, 1396, 1415, 1472, 1570, 1642, 3100, 3118, 3164, 3281
Zero-point energy: 2.653 eV
Entropy at 298.15 K (vibrations below 60 cm^-1 counted as 60): 388.0 J/(mol K)
Rotational constants (GHz): 2.593, 0.762, 0.676

C#CC[C@H](O)/C=C/c1ccco1, C10H10O2

Frequencies (harmonic, cm-1): 42, 60, 64, 110, 128, 161, 234, 291, 337, 352, 380, 397, 471, 533, 605, 617, 644, 662, 677, 746, 793, 809, 846, 873, 879, 899, 941, 961, 992, 996, 1031, 1054, 1104, 1153, 1187, 1209, 1241, 1252, 1290, 1295, 1320, 1327, 1377, 1426, 1441, 1470, 1535, 1612, 1720, 2171, 2986, 3053, 3104, 3172, 3205, 3258, 3269, 3292, 3463, 3808
Zero-point energy: 4.732 eV
Entropy at 298.15 K (vibrations below 60 cm^-1 counted as 60): 449.8 J/(mol K)
Rotational constants (GHz): 3.849, 0.340, 0.321

CC#Cc1cccnc1[S@](C)=O, C9H9NOS

Frequencies (harmonic, cm-1): 22, 36, 55, 75, 119, 192, 223, 233, 267, 290, 321, 367, 376, 392, 452, 510, 543, 571, 660, 709, 763, 774, 818, 953, 962, 968, 986, 1001, 1053, 1056, 1075, 1098, 1114, 1151, 1232, 1281, 1315, 1336, 1416, 1429, 1446, 1459, 1484, 1488, 1489, 1597, 1621, 2308, 3050, 3058, 3126, 3130, 3164, 3176, 3184, 3202, 3216
Zero-point energy: 4.302 eV
Entropy at 298.15 K (vibrations below 60 cm^-1 counted as 60): 467.2 J/(mol K)
Rotational constants (GHz): 1.014, 0.756, 0.453